## Computed deprotonation enthalpies of N#CCC=CCC(N)=O (isolated molecules, 298.15 K, from a machine-learned potential, ±2 kJ/mol)

ion formed	atom	deprotonation enthalpy (kJ/mol)
N#C[CH-]C=CCC(N)=O	C	1448
N#CCC=C[CH-]C(N)=O	C	1469
N#CCC=CCC([NH-])=O	N	1476